Conformers (calculated, isolated molecules, atoms numbered as in the SMILES, hydrogens last, machine-learned potential, ±0.4 kJ/mol)

CC(C)[C@]1(CC(=O)C2CC2)CCCCC[C@@H]2CN(C#N)CC[C@@H]21:

conformer: shape, relative energy (kJ/mol)
1: C1-C2-C4-C5 33°; C2-C4-C5-C6 176°; C4-C5-C6-O7 -77°; C5-C6-C8-C9 137°, 0.00
2: C1-C2-C4-C5 -31°; C2-C4-C5-C6 -61°; C4-C5-C6-O7 -55°; C5-C6-C8-C9 148°, 2.30
3: C1-C2-C4-C5 36°; C2-C4-C5-C6 -79°; C4-C5-C6-O7 -50°; C5-C6-C8-C9 140°, 5.20
4: C1-C2-C4-C5 69°; C2-C4-C5-C6 -162°; C4-C5-C6-O7 -71°; C5-C6-C8-C9 147°, 8.38
5: C1-C2-C4-C5 -20°; C2-C4-C5-C6 -67°; C4-C5-C6-O7 17°; C5-C6-C8-C9 -148°, 10.51

CC(C)[C@]1(CC(=O)[C@H]2CCNC2)NCN[C@@H]2NCCCC[C@H]21:

1: C1-C2-C4-C5 171°; C2-C4-C5-C6 48°; C4-C5-C6-O7 -5°; C5-C6-C8-C9 95°; C2 on C4 equatorial; C5 on C4 axial; N17 on C16 equatorial; C21 on C22 equatorial, 0.00
2: C1-C2-C4-C5 176°; C2-C4-C5-C6 56°; C4-C5-C6-O7 -60°; C5-C6-C8-C9 78°; C2 on C4 equatorial; C5 on C4 axial; N17 on C16 equatorial; C21 on C22 equatorial, 8.01
3: C1-C2-C4-C5 -44°; C2-C4-C5-C6 -59°; C4-C5-C6-O7 56°; C5-C6-C8-C9 92°; C2 on C4 equatorial; C5 on C4 axial; N17 on C16 equatorial; C21 on C22 equatorial, 11.56
4: C1-C2-C4-C5 51°; C2-C4-C5-C6 49°; C4-C5-C6-O7 -16°; C5-C6-C8-C9 168°; C2 on C4 equatorial; C5 on C4 axial; N17 on C16 equatorial; C21 on C22 equatorial, 13.59
5: C1-C2-C4-C5 57°; C2-C4-C5-C6 -173°; C4-C5-C6-O7 -65°; C5-C6-C8-C9 -47°; C2 on C4 equatorial; C5 on C4 axial; N17 on C16 equatorial; C21 on C22 equatorial, 19.84

CC(C)[C@]1(CC(=O)[C@H]2CCNC2)NCN[C@@H]2NCCCC[C@@H]21:

1: C1-C2-C4-C5 46°; C2-C4-C5-C6 64°; C4-C5-C6-O7 -94°; C5-C6-C8-C9 86°; C2 on C4 equatorial; C5 on C4 axial; N17 on C16 equatorial; C21 on C22 axial, 0.00
2: C1-C2-C4-C5 -68°; C2-C4-C5-C6 -90°; C4-C5-C6-O7 9°; C5-C6-C8-C9 84°; C2 on C4 equatorial; C5 on C4 axial; N17 on C16 equatorial; C21 on C22 axial; hydrogen bond N13-H···O7 2.19 Å, 8.54
3: C1-C2-C4-C5 -79°; C2-C4-C5-C6 -65°; C4-C5-C6-O7 -17°; C5-C6-C8-C9 -68°; C2 on C4 equatorial; C5 on C4 axial; N17 on C16 equatorial; C21 on C22 axial; hydrogen bond N13-H···O7 2.17 Å, 11.65
4: C1-C2-C4-C5 157°; C2-C4-C5-C6 -63°; C4-C5-C6-O7 -20°; C5-C6-C8-C9 157°; C2 on C4 equatorial; C5 on C4 axial; N17 on C16 equatorial; C21 on C22 axial; hydrogen bond N13-H···O7 2.18 Å, 14.07
5: C1-C2-C4-C5 157°; C2-C4-C5-C6 54°; C4-C5-C6-O7 15°; C5-C6-C8-C9 173°, 20.22

CC(C)[C@]1(CC(=O)n2cncn2)CCN[C@@H](N)C1:

1: C1-C2-C4-C5 159°; C2-C4-C5-C6 -61°; C4-C5-C6-O7 -70°; C5-C6-N8-C9 -178°; N15-C16-N17-H36 -60°; C2 on C4 axial; C5 on C4 equatorial; N17 on C16 equatorial, 0.00
2: C1-C2-C4-C5 79°; C2-C4-C5-C6 -167°; C4-C5-C6-O7 -81°; C5-C6-N8-C9 -177°; N15-C16-N17-H36 -64°; C2 on C4 axial; C5 on C4 equatorial; N17 on C16 equatorial, 1.26
3: C1-C2-C4-C5 63°; C2-C4-C5-C6 64°; C4-C5-C6-O7 5°; C5-C6-N8-C9 -180°; N15-C16-N17-H36 51°, 4.59
4: C1-C2-C4-C5 72°; C2-C4-C5-C6 -172°; C4-C5-C6-O7 -82°; C5-C6-N8-C9 -178°; N15-C16-N17-H36 -62°, 9.89
5: C1-C2-C4-C5 82°; C2-C4-C5-C6 -59°; C4-C5-C6-O7 89°; C5-C6-N8-C9 175°; N15-C16-N17-H36 -62°, 11.47

CC(C)[C@]1(CC[C@H](NO)n2ncc(NO)n2)CCC[C@H]2C[C@H]2C1:

1: C1-C2-C4-C5 -41°; C2-C4-C5-C6 -63°; C4-C5-C6-C7 -173°; C5-C6-C7-N8 -58°; C6-C7-N8-O9 -56°; hydrogen bond O9-H···N16 2.04 Å, 0.00
2: C1-C2-C4-C5 75°; C2-C4-C5-C6 -168°; C4-C5-C6-C7 -163°; C5-C6-C7-N8 -65°; C6-C7-N8-O9 180°, 0.98
3: C1-C2-C4-C5 41°; C2-C4-C5-C6 64°; C4-C5-C6-C7 173°; C5-C6-C7-N8 176°; C6-C7-N8-O9 -179°, 3.65
4: C1-C2-C4-C5 56°; C2-C4-C5-C6 -87°; C4-C5-C6-C7 176°; C5-C6-C7-N8 -71°; C6-C7-N8-O9 179°; hydrogen bond O9-H···N16 2.26 Å, 9.94
5: C1-C2-C4-C5 -49°; C2-C4-C5-C6 -167°; C4-C5-C6-C7 -166°; C5-C6-C7-N8 69°; C6-C7-N8-O9 170°, 10.49

CC(C)[C@]1(CC[C@H](NO)n2ncc(NO)n2)CCC[C@@H]2C[C@H]2C1:

1: C1-C2-C4-C5 49°; C2-C4-C5-C6 53°; C4-C5-C6-C7 165°; C5-C6-C7-N8 53°; C6-C7-N8-O9 78°, 0.00
2: C1-C2-C4-C5 55°; C2-C4-C5-C6 57°; C4-C5-C6-C7 -90°; C5-C6-C7-N8 -61°; C6-C7-N8-O9 -179°, 2.21
3: C1-C2-C4-C5 -41°; C2-C4-C5-C6 -60°; C4-C5-C6-C7 174°; C5-C6-C7-N8 57°; C6-C7-N8-O9 173°, 2.72
4: C1-C2-C4-C5 -47°; C2-C4-C5-C6 -65°; C4-C5-C6-C7 -168°; C5-C6-C7-N8 -175°; C6-C7-N8-O9 -39°, 8.13
5: C1-C2-C4-C5 -49°; C2-C4-C5-C6 -168°; C4-C5-C6-C7 -161°; C5-C6-C7-N8 -68°; C6-C7-N8-O9 154°, 12.62